# Electron affinities of radicals, computed (gas phase, 298.15 K, ±0.5 kcal/mol)

radical: anion | electron affinity (kcal/mol)
[CH2]C(=O)NCC=CC(=O)OC: [CH2-]C(=O)NCC=CC(=O)OC | 41.1
CP(C)C1(C=Nc2ncco2)[N]CC1NC(=O)NC1CCCCC1: CP(C)C1(C=Nc2ncco2)[N-]CC1NC(=O)NC1CCCCC1 | 46.4
[NH]c1cscc1C(N)=O: [NH-]c1cscc1C(N)=O | 48.0
CP(C)C1(C=Nc2ncco2)NCC1NC(=O)[N]C1CCCCC1: CP(C)C1(C=Nc2ncco2)NCC1NC(=O)[N-]C1CCCCC1 | 67.5
COC(=O)C=CC[N]C(C)=O: COC(=O)C=CC[N-]C(C)=O | 68.7
CP(C)C1(C=Nc2ncco2)NCC1[N]C(=O)NC1CCCCC1: CP(C)C1(C=Nc2ncco2)NCC1[N-]C(=O)NC1CCCCC1 | 70.2
[NH]C(=O)c1cscc1N: [NH-]C(=O)c1cscc1N | 74.7